Bond lengths and angles (computed, isolated molecules, atoms numbered as in the SMILES, hydrogens last)

COCC(=O)c1nc([C@H](O)[C@H]2CCCCO2)ncc1/C=N/O:

bond: length (Å)
- C1-O2: 1.410
- O2-C3: 1.393
- C3-C4: 1.513
- C4=O5: 1.208
- C4-C6: 1.507
- C6:N7: 1.338
- N7:C8: 1.326
- C8-C9: 1.510
- C9-O10: 1.406
- C9-C11: 1.530
- C11-C12: 1.520
- C12-C13: 1.526
- C13-C14: 1.525
- C14-C15: 1.517
- C15-O16: 1.419
- C8:N17: 1.339
- N17:C18: 1.326
- C18:C19: 1.402
- C19-C20: 1.466
- C20=N21: 1.279
- N21-O22: 1.392
- C19:C6: 1.397
- O16-C11: 1.419
- C1-H23: 1.085
- C1-H24: 1.094
- C1-H25: 1.094
- C3-H26: 1.097
- C3-H27: 1.098
- C9-H28: 1.090
- O10-H29: 0.963
- C11-H30: 1.099
- C12-H31: 1.092
- C12-H32: 1.091
- C13-H33: 1.090
- C13-H34: 1.094
- C14-H35: 1.092
- C14-H36: 1.091
- C15-H37: 1.098
- C15-H38: 1.088
- C18-H39: 1.082
- C20-H40: 1.081
- O22-H41: 0.960

angle: value (degrees)
- C1-O2-C3: 111.0
- O2-C3-C4: 109.2
- C3-C4-O5: 122.7
- C3-C4-C6: 115.5
- O5-C4-C6: 121.8
- C4-C6-N7: 114.7
- C4-C6-C19: 123.7
- N7-C6-C19: 121.6
- C6-N7-C8: 117.9
- N7-C8-C9: 116.7
- N7-C8-N17: 125.5
- C9-C8-N17: 117.8
- C8-C9-O10: 110.9
- C8-C9-C11: 111.0

COCC(=O)c1nc([C@H](O)[C@@H]2CCCCO2)ncc1/C=N\O:

bond: length (Å)
- C1-O2: 1.410
- O2-C3: 1.393
- C3-C4: 1.512
- C4=O5: 1.207
- C4-C6: 1.507
- C6:N7: 1.336
- N7:C8: 1.328
- C8-C9: 1.510
- C9-O10: 1.402
- C9-C11: 1.529
- C11-C12: 1.519
- C12-C13: 1.525
- C13-C14: 1.524
- C14-C15: 1.517
- C15-O16: 1.418
- C8:N17: 1.332
- N17:C18: 1.328
- C18:C19: 1.397
- C19-C20: 1.475
- C20=N21: 1.279
- N21-O22: 1.401
- C19:C6: 1.398
- O16-C11: 1.418
- C1-H23: 1.094
- C1-H24: 1.094
- C1-H25: 1.085
- C3-H26: 1.098
- C3-H27: 1.098
- C9-H28: 1.093
- O10-H29: 0.966
- C11-H30: 1.100
- C12-H31: 1.090
- C12-H32: 1.092
- C13-H33: 1.094
- C13-H34: 1.090
- C14-H35: 1.092
- C14-H36: 1.091
- C15-H37: 1.088
- C15-H38: 1.099
- C18-H39: 1.080
- C20-H40: 1.079
- O22-H41: 0.960

angle: value (degrees)
- C1-O2-C3: 111.0
- O2-C3-C4: 109.3
- C3-C4-O5: 122.9
- C3-C4-C6: 115.7
- O5-C4-C6: 121.4
- C4-C6-N7: 115.2
- C4-C6-C19: 122.6
- N7-C6-C19: 122.2
- C6-N7-C8: 117.2
- N7-C8-C9: 117.3
- N7-C8-N17: 125.7
- C9-C8-N17: 116.9
- C8-C9-O10: 111.4
- C8-C9-C11: 108.8

COCC(=O)c1ncncn1:

bond: length (Å)
- C1-O2: 1.416
- O2-C3: 1.392
- C3-C4: 1.520
- C4=O5: 1.203
- C4-C6: 1.519
- C6:N7: 1.333
- N7:C8: 1.333
- C8:N9: 1.329
- N9:C10: 1.334
- C10:N11: 1.329
- N11:C6: 1.331
- C1-H12: 1.094
- C1-H13: 1.085
- C1-H14: 1.090
- C3-H15: 1.098
- C3-H16: 1.090
- C8-H17: 1.082
- C10-H18: 1.082

angle: value (degrees)
- C1-O2-C3: 113.0
- O2-C3-C4: 113.2
- C3-C4-O5: 123.5
- C3-C4-C6: 115.9
- O5-C4-C6: 120.6
- C4-C6-N7: 116.7
- C4-C6-N11: 117.7
- N7-C6-N11: 125.6
- C6-N7-C8: 114.4
- N7-C8-N9: 125.7
- C8-N9-C10: 114.1
- N9-C10-N11: 126.1
- C10-N11-C6: 114.1

COCC(=O)c1nnn[nH]1:

bond: length (Å)
- C1-O2: 1.417
- O2-C3: 1.389
- C3-C4: 1.514
- C4=O5: 1.210
- C4-C6: 1.483
- C6:N7: 1.315
- N7:N8: 1.357
- N8:N9: 1.295
- N9:N10: 1.335
- N10:C6: 1.339
- C1-H11: 1.090
- C1-H12: 1.094
- C1-H13: 1.085
- C3-H14: 1.091
- C3-H15: 1.098
- N10-H16: 1.006

angle: value (degrees)
- C1-O2-C3: 112.9
- O2-C3-C4: 113.3
- C3-C4-O5: 124.9
- C3-C4-C6: 115.9
- O5-C4-C6: 119.2
- C4-C6-N7: 128.2
- C4-C6-N10: 123.4
- N7-C6-N10: 108.4
- C6-N7-N8: 105.7
- N7-N8-N9: 110.9
- N8-N9-N10: 106.3
- N9-N10-C6: 108.7

COC[C@](B(O)O)([C@H](OC)[Si](C)(C)C)[C@@H]1NC[C@@](C)(F)CN1C=O:

bond: length (Å)
- C1-O2: 1.414
- O2-C3: 1.425
- C3-C4: 1.543
- C4-B5: 1.601
- B5-O6: 1.371
- B5-O7: 1.354
- C4-C8: 1.551
- C8-O9: 1.441
- O9-C10: 1.412
- C8-Si11: 1.925
- Si11-C12: 1.861
- Si11-C13: 1.876
- Si11-C14: 1.869
- C4-C15: 1.557
- C15-N16: 1.455
- N16-C17: 1.457
- C17-C18: 1.533
- C18-C19: 1.511
- C18-F20: 1.400
- C18-C21: 1.529
- C21-N22: 1.452
- N22-C23: 1.367
- C23=O24: 1.215
- N22-C15: 1.468
- C1-H25: 1.093
- C1-H26: 1.086
- C1-H27: 1.093
- C3-H28: 1.096
- C3-H29: 1.093
- O6-H30: 0.962
- O7-H31: 0.970
- C8-H32: 1.099
- C10-H33: 1.092
- C10-H34: 1.088
- C10-H35: 1.094
- C12-H36: 1.089
- C12-H37: 1.093
- C12-H38: 1.089
- C13-H39: 1.092
- C13-H40: 1.091
- C13-H41: 1.090
- C14-H42: 1.091
- C14-H43: 1.090
- C14-H44: 1.091
- C15-H45: 1.094
- N16-H46: 1.013
- C17-H47: 1.090
- C17-H48: 1.090
- C19-H49: 1.091
- C19-H50: 1.089
- C19-H51: 1.088
- C21-H52: 1.087
- C21-H53: 1.087
- C23-H54: 1.095

angle: value (degrees)
- C1-O2-C3: 111.4
- O2-C3-C4: 110.7
- C3-C4-B5: 109.2
- C3-C4-C8: 107.3
- C3-C4-C15: 103.2
- B5-C4-C8: 109.0
- B5-C4-C15: 115.2
- C8-C4-C15: 112.6
- C4-B5-O6: 120.1
- C4-B5-O7: 122.3
- O6-B5-O7: 117.6
- C4-C8-O9: 108.4
- C4-C8-Si11: 123.3
- O9-C8-Si11: 111.2

COC[C@](B(O)O)([C@H]1NC[C@@](C)(F)CN1C=O)[C@H](OC)[Si](C)(C)C:

bond: length (Å)
- C1-O2: 1.415
- O2-C3: 1.420
- C3-C4: 1.530
- C4-B5: 1.611
- B5-O6: 1.370
- B5-O7: 1.352
- C4-C8: 1.557
- C8-N9: 1.449
- N9-C10: 1.450
- C10-C11: 1.530
- C11-C12: 1.508
- C11-F13: 1.406
- C11-C14: 1.531
- C14-N15: 1.444
- N15-C16: 1.351
- C16=O17: 1.219
- C4-C18: 1.538
- C18-O19: 1.440
- O19-C20: 1.407
- C18-Si21: 1.940
- Si21-C22: 1.873
- Si21-C23: 1.870
- Si21-C24: 1.875
- N15-C8: 1.476
- C1-H25: 1.094
- C1-H26: 1.090
- C1-H27: 1.086
- C3-H28: 1.095
- C3-H29: 1.092
- O6-H30: 0.960
- O7-H31: 0.969
- C8-H32: 1.092
- N9-H33: 1.013
- C10-H34: 1.089
- C10-H35: 1.092
- C12-H36: 1.090
- C12-H37: 1.089
- C12-H38: 1.089
- C14-H39: 1.089
- C14-H40: 1.087
- C16-H41: 1.101
- C18-H42: 1.101
- C20-H43: 1.093
- C20-H44: 1.088
- C20-H45: 1.097
- C22-H46: 1.088
- C22-H47: 1.092
- C22-H48: 1.091
- C23-H49: 1.091
- C23-H50: 1.090
- C23-H51: 1.091
- C24-H52: 1.088
- C24-H53: 1.093
- C24-H54: 1.090

angle: value (degrees)
- C1-O2-C3: 112.1
- O2-C3-C4: 109.7
- C3-C4-B5: 113.4
- C3-C4-C8: 107.4
- C3-C4-C18: 109.1
- B5-C4-C8: 103.1
- B5-C4-C18: 108.3
- C8-C4-C18: 115.5
- C4-B5-O6: 117.3
- C4-B5-O7: 123.5
- O6-B5-O7: 119.2
- C4-C8-N9: 110.6
- C4-C8-N15: 116.5
- N9-C8-N15: 109.9